**Bond strengths, calculated (isolated molecules, 298.15 K, from a machine-learned potential, ±0.02 eV)**

CSCOC(=O)CCl:

| bond | radicals formed | bond dissociation enthalpy (eV) |
| --- | --- | --- |
| C-S | C[S] + [CH2]OC(=O)CCl | 3.143 |
| C-S | methyl radical, [CH3] + O=C(CCl)OC[S] | 3.204 |
| C-Cl | [CH2]C(=O)OCSC + chlorine atom, [Cl] | 3.310 |
| C-O | [CH2]SC + [O]C(=O)CCl | 3.544 |
| C-C | CSCO[C]=O + [CH2]Cl | 3.793 |
| C-H | CSCOC(=O)[CH]Cl + hydrogen atom, [H] | 3.969 |
| C-H | [CH2]SCOC(=O)CCl + hydrogen atom, [H] | 4.116 |
| C-H | CS[CH]OC(=O)CCl + hydrogen atom, [H] | 4.116 |
| C-O | CSC[O] + O=[C]CCl | 4.142 |

O=C1CC(S)CCN1:

| bond | radicals formed | bond dissociation enthalpy (eV) |
| --- | --- | --- |
| C-S | O=C1C[CH]CCN1 + sulfanyl radical, [SH] | 3.200 |
| S-H | O=C1CC([S])CCN1 + hydrogen atom, [H] | 3.813 |
| C-H | O=C1CC(S)C[CH]N1 + hydrogen atom, [H] | 3.945 |
| C-H | O=C1C[C](S)CCN1 + hydrogen atom, [H] | 4.026 |
| C-H | O=C1[CH]C(S)CCN1 + hydrogen atom, [H] | 4.084 |
| C-H | O=C1CC(S)[CH]CN1 + hydrogen atom, [H] | 4.282 |
| N-H | O=C1CC(S)CC[N]1 + hydrogen atom, [H] | 4.681 |